# Effects of one substituent (calculated, gas phase, 298.15 K, machine-learned potential, ±0.6 kcal/mol)

## Bond dissociation enthalpy

substituent      molecule                        product                                 bond dissociation enthalpy (kcal/mol)
carbamoyl        CSc1ccc2ccc(C(N)=O)cc2n1        CSc1ccc2ccc(C(N)=O)[c]c2n1 + [H]        112.8
tert-butyl       CSc1ccc2ccc(C(C)(C)C)cc2n1      CSc1ccc2ccc(C(C)(C)C)[c]c2n1 + [H]      113.5
acetyl           CSc1ccc2ccc(C(C)=O)cc2n1        CSc1ccc2ccc(C(C)=O)[c]c2n1 + [H]        113.9
methylthio       CSc1ccc2ccc(SC)nc2c1            CSc1[c]c2nc(SC)ccc2cc1 + [H]            114.4
cyclopropyl      CSc1ccc2ccc(C3CC3)cc2n1         CSc1ccc2ccc(C3CC3)[c]c2n1 + [H]         114.5
phenyl           CSc1ccc2ccc(-c3ccccc3)cc2n1     CSc1ccc2ccc(-c3ccccc3)[c]c2n1 + [H]     114.7
aminomethyl      CSc1ccc2ccc(CN)cc2n1            CSc1ccc2ccc(CN)[c]c2n1 + [H]            114.7
methyl           CSc1ccc2ccc(C)cc2n1             CSc1ccc2ccc(C)[c]c2n1 + [H]             114.7
hydroxymethyl    CSc1ccc2ccc(CO)cc2n1            CSc1ccc2ccc(CO)[c]c2n1 + [H]            114.8
vinyl            C=Cc1ccc2ccc(SC)nc2c1           C=Cc1[c]c2nc(SC)ccc2cc1 + [H]           115.0
methoxy          COc1ccc2ccc(SC)nc2c1            COc1[c]c2nc(SC)ccc2cc1 + [H]            115.1
acetamido        CSc1ccc2ccc(NC(C)=O)cc2n1       CSc1ccc2ccc(NC(C)=O)[c]c2n1 + [H]       115.3
formyl           CSc1ccc2ccc(C=O)cc2n1           CSc1ccc2ccc(C=O)[c]c2n1 + [H]           115.5
amino            CSc1ccc2ccc(N)cc2n1             CSc1ccc2ccc(N)[c]c2n1 + [H]             115.6
bromo            CSc1ccc2ccc(Br)cc2n1            CSc1ccc2ccc(Br)[c]c2n1 + [H]            116.0
ethynyl          C#Cc1ccc2ccc(SC)nc2c1           C#Cc1[c]c2nc(SC)ccc2cc1 + [H]           116.1
trifluoromethyl  CSc1ccc2ccc(C(F)(F)F)cc2n1      CSc1ccc2ccc(C(F)(F)F)[c]c2n1 + [H]      116.3
methylsulfonyl   CSc1ccc2ccc(S(C)(=O)=O)cc2n1    CSc1ccc2ccc(S(C)(=O)=O)[c]c2n1 + [H]    116.4
acetoxy          CSc1ccc2ccc(OC(C)=O)cc2n1       CSc1ccc2ccc(OC(C)=O)[c]c2n1 + [H]       116.9
nitro            CSc1ccc2ccc([N+](=O)[O-])cc2n1  CSc1ccc2ccc([N+](=O)[O-])[c]c2n1 + [H]  117.6

substituent      molecule                              product                                      bond dissociation enthalpy (kcal/mol)
4-nitrophenyl    CC(CBr)OC(=O)Cc1ccc([N+](=O)[O-])cc1  CC(CBr)O[C]=O + [CH2]c1ccc([N+](=O)[O-])cc1  80.6
4-chlorophenyl   CC(CBr)OC(=O)Cc1ccc(Cl)cc1            CC(CBr)O[C]=O + [CH2]c1ccc(Cl)cc1            81.1
carboxy          CC(CBr)OC(=O)CC(=O)O                  CC(CBr)O[C]=O + [CH2]C(=O)O                  87.6
trifluoromethyl  CC(CBr)OC(=O)CC(F)(F)F                CC(CBr)O[C]=O + [CH2]C(F)(F)F                92.5
cyanomethyl      CC(CBr)OC(=O)CCC#N                    CC(CBr)O[C]=O + [CH2]CC#N                    94.3
H                CC(=O)OC(C)CBr                        [CH3] + CC(CBr)O[C]=O                        94.5

## Deprotonation enthalpy

substituent      molecule                        product                             deprotonation enthalpy (kcal/mol)
trifluoromethyl  O=C(CC1CO1)OC(=O)CC(F)(F)F      O=C([CH-]C(F)(F)F)OC(=O)CC1CO1      335.6
silyl            O=C(C[SiH3])OC(=O)CC1CO1        O=C([CH-][SiH3])OC(=O)CC1CO1        338.1
4-methoxyphenyl  COc1ccc(CC(=O)OC(=O)CC2CO2)cc1  COc1ccc([CH-]C(=O)OC(=O)CC2CO2)cc1  340.6
acetamido        CC(=O)NCC(=O)OC(=O)CC1CO1       CC(=O)N[CH-]C(=O)OC(=O)CC1CO1       342.7
2-hydroxyethyl   O=C(CCCO)OC(=O)CC1CO1           O=C([CH-]CCO)OC(=O)CC1CO1           345.1
methoxy          COCC(=O)OC(=O)CC1CO1            CO[CH-]C(=O)OC(=O)CC1CO1            349.6
H                CC(=O)OC(=O)CC1CO1              [CH2-]C(=O)OC(=O)CC1CO1             350.9